## Ladder of single atoms of C, C17, calculated

Start (Å):
C (-0.09, -0.07, 0.03); C (0.10, 1.49, -0.01); C (-0.01, 3.11, 0.01); C (0.05, 4.63, -0.02); C (-0.02, 6.31, 0.06); C (0.03, 7.76, -0.03); C (-0.05, 9.33, -0.07); C (3.14, -0.22, 0.08); C (3.30, 1.54, 0.07); C (3.42, 3.11, 0.03); C (3.32, 4.55, 0.01); C (3.21, 6.23, 0.06); C (3.15, 7.89, -0.00); C (3.29, 9.19, -0.09); C (1.61, 1.76, -0.03); C (1.64, 4.92, 0.07); C (1.70, 7.98, 0.01)

Relaxed: C17
Energy released: 2987 kJ/mol, ±2%

* * *

## Star of single atoms of O and Si, Si10O11

Start (Å):
O -0.03 6.06 0.05
Si -0.56 4.51 0.07
O -1.06 2.83 -0.04
Si -1.61 1.12 -0.06
O -2.21 -0.52 0.10
Si -2.82 -2.21 0.05
O -3.30 -4.00 0.09
Si -1.61 -3.42 -0.06
O -0.20 -2.45 -0.12
Si 1.13 -1.43 -0.00
O 2.69 -0.37 -0.01
Si 4.08 0.66 -0.01
O 5.61 1.70 0.03
Si 2.62 1.78 -0.15
O 0.85 1.84 -0.05
Si -2.62 1.87 -0.09
O -4.39 1.88 0.07
Si -4.08 0.72 -0.06
O 1.69 -3.59 0.03
Si 3.01 -4.58 -0.02
O 2.77 -2.25 -0.05

Relaxed: Si10O11
Energy released: 1660 kcal/mol, ±2%

Heated to 2200 K, 1.5 ps at each temperature: Si9O10 and SiO (silicon monoxide)

* * *

## Tree of single atoms of O and Si, Si6O6

Start (Å):
O 0.15 0.01 -0.00
Si -0.03 1.50 0.03
O -0.03 3.09 -0.10
Si -0.06 4.77 0.06
O 0.01 6.35 -0.06
Si -0.08 7.83 -0.05
O -3.43 3.39 0.05
Si -1.87 2.76 0.01
O 1.65 2.92 -0.08
Si 3.48 3.30 -0.03
O -2.19 6.21 0.03
Si 2.26 6.21 -0.15

Relaxed: Si6O6
Energy released: 533 kcal/mol, ±2%